## Enthalpies of isomers (calculated, gas phase, 298.15 K)

### C11H11N5O (±1.1 kJ/mol)

isomer	enthalpy above the lowest of these (kJ/mol)
CC(=O)Nc1ccc(/C=N\c2nnc[nH]2)cc1	28
CC(=O)Nc1ccc(/C=N/c2nnc[nH]2)cc1	0

### C7H11FO (±1.7 kJ/mol)

isomer	enthalpy above the lowest of these (kJ/mol)
C=C(/C=C/COC)CF	48
C=C(/C=C/CCO)CF	0

### C2H4FNO (±1 kJ/mol)

isomer	enthalpy above the lowest of these (kJ/mol)
O[C@H]1C[N@]1F	343
O[N@]1C[C@H]1F	309
C/[N+]([O-])=C/F	286
O/N=C\CF	222
C/C(F)=N/O	186
N=C(O)CF	51
NCC(=O)F	13
NC(=O)CF	0

### C12H17N3Si (±3 kJ/mol)

isomer	enthalpy above the lowest of these (kJ/mol)
C[Si](C)(C)c1cc(NN)cc2cccnc12	45
CNc1cncc2cc([Si](C)(C)C)ncc12	12
C[Si](C)(C)c1cc(-c2ccc(N)cc2)[nH]n1	0

### C14H31FN5OP (±1.3 kJ/mol)

isomer	enthalpy above the lowest of these (kJ/mol)
CP(C)[C@]1(C)NC[C@@H]2[C@H](NOC(C)(C)C)[C@H](NN)[C@@H](F)[C@H]2N1	30
CP(C)[C@]1(C)NC[C@@H]2[C@H](NOC(C)(C)C)[C@@H](NN)[C@@H](F)[C@H]2N1	21
CP(C)[C@]1(C)NC[C@H]2[C@@H](N1)[C@H](F)[C@H](NN)[C@H]2NOC(C)(C)C	0
CP(C)[C@]1(C)NC[C@H]2[C@H](NOC(C)(C)C)[C@H](NN)[C@H](F)[C@H]2N1	0

### C10H19N3 (±1 kJ/mol)

isomer	enthalpy above the lowest of these (kJ/mol)
C(=N/C1CCCCC1)/[C@H]1CCNN1	11
C(=N\C1CCCCC1)/[C@H]1CCNN1	0